Computed reaction thermochemistry (gas phase, 298.15 K, ±3 kJ/mol)

reaction	reaction enthalpy (kJ/mol)	Gibbs energy of reaction (kJ/mol)
Nc1cccc(C2CC2)n1 + [H][H] (hydrogen) → CCCc1cccc(N)n1	-151	-119
Nc1cccc(CO)n1 + ClCl (chlorine) → Nc1cc(Cl)cc(CO)n1 + Cl (hydrogen chloride)	-123	-121
Nc1cccc(Cl)n1 + O[N+](=O)[O-] (nitric acid) → Nc1ccc([N+](=O)[O-])c(Cl)n1 + O (water)	-98	-93
Nc1cccc(F)n1 + ClCl (chlorine) → Nc1nc(F)ccc1Cl + Cl (hydrogen chloride)	-121	-119
Nc1cccc(N)n1 + O[N+](=O)[O-] (nitric acid) → Nc1cc([N+](=O)[O-])cc(N)n1 + O (water)	-125	-120
Nc1cccc(O)n1 + ClCl (chlorine) → Nc1cc(Cl)cc(O)n1 + Cl (hydrogen chloride)	-123	-121
Nc1cccc(S)n1 + ClCl (chlorine) → Nc1nc(S)ccc1Cl + Cl (hydrogen chloride)	-123	-121
O=C(O)c1cccc(C(=O)O)n1 + CN (methylamine) → CNC(=O)c1cccc(C(=O)O)n1 + O (water)	-46	-45
O=C(O)c1cccc(Cc2ccccc2)n1 + ClCl (chlorine) → O=C(O)c1cccc(Cc2cccc(Cl)c2)n1 + Cl (hydrogen chloride)	-122	-118
O=C(O)c1cccc(S)n1 + O[N+](=O)[O-] (nitric acid) → O=C(O)c1nc(S)ccc1[N+](=O)[O-] + O (water)	-80	-74
O=Cc1cccc(Br)n1 + ClCl (chlorine) → O=Cc1ccc(Cl)c(Br)n1 + Cl (hydrogen chloride)	-110	-108
O=Cc1cccc(C2CC2)n1 + ClCl (chlorine) → O=Cc1cccc(C2(Cl)CC2)n1 + Cl (hydrogen chloride)	-124	-120